## Conformers, computed (isolated molecules, atoms numbered as in the SMILES, hydrogens last, machine-learned potential, ±0.4 kJ/mol)

### O=S(=O)([C@H]1CCSC1)[C@H]1NCC[C@H]2CCCN[C@H]21

conformer,shape,relative energy (kJ/mol)
1,O1-S2-C4-C5 62°; O1-S2-C9-N10 -172°; S2 on C9 equatorial; C14 on C13 equatorial; N17 on C18 axial; C12 on C13 axial; C9 on C18 equatorial,0.0
2,O1-S2-C4-C5 -170°; O1-S2-C9-N10 -169°; S2 on C9 equatorial; C14 on C13 equatorial; N17 on C18 axial; C12 on C13 axial; C9 on C18 equatorial,5.2
3,O1-S2-C4-C5 52°; O1-S2-C9-N10 96°,16.5
4,O1-S2-C4-C5 -34°; O1-S2-C9-N10 88°,16.7
5,O1-S2-C4-C5 175°; O1-S2-C9-N10 -56°; hydrogen bond N17-H···O1 2.22 Å,19.7

### O=S(=O)([C@H]1CCSC1)[C@H]1NCC[C@H]2CCCN[C@@H]21

conformer,shape,relative energy (kJ/mol)
1,O1-S2-C4-C5 62°; O1-S2-C9-N10 -78°,0.0
2,O1-S2-C4-C5 174°; O1-S2-C9-N10 -69°; S2 on C9 equatorial; C14 on C13 equatorial; N17 on C18 equatorial; C12 on C13 equatorial; C9 on C18 equatorial,2.0
3,O1-S2-C4-C5 -161°; O1-S2-C9-N10 54°,4.9
4,O1-S2-C4-C5 -64°; O1-S2-C9-N10 59°; S2 on C9 equatorial; C14 on C13 equatorial; N17 on C18 equatorial; C12 on C13 equatorial; C9 on C18 equatorial,5.8
5,O1-S2-C4-C5 67°; O1-S2-C9-N10 49°,8.4

### O=S(=O)([C@H]1CCc2[nH]ccc2C1)[C@H](Cc1ncn[nH]1)c1nncs1

conformer,shape,relative energy (kJ/mol)
1,O1-S2-C4-C5 177°; O1-S2-C13-C14 64°; S2-C13-C14-C15 93°; C13-C14-C15-N16 121°; S2-C13-C20-N21 -100°; hydrogen bond N19-H···O3 1.98 Å,0.0
2,O1-S2-C4-C5 170°; O1-S2-C13-C14 -59°; S2-C13-C14-C15 -85°; C13-C14-C15-N16 -119°; S2-C13-C20-N21 -109°; hydrogen bond N19-H···O3 2.00 Å,1.7
3,O1-S2-C4-C5 -25°; O1-S2-C13-C14 -174°; S2-C13-C14-C15 169°; C13-C14-C15-N16 -90°; S2-C13-C20-N21 101°,4.7
4,O1-S2-C4-C5 176°; O1-S2-C13-C14 63°; S2-C13-C14-C15 175°; C13-C14-C15-N16 -36°; S2-C13-C20-N21 -93°,7.1
5,O1-S2-C4-C5 31°; O1-S2-C13-C14 180°; S2-C13-C14-C15 166°; C13-C14-C15-N16 -90°; S2-C13-C20-N21 109°,9.0

### O=S(=O)([C@H]1CN[C@H]2CCC[C@H]2C1)[C@@H]1[C@@H]2CCCC[C@@H]2CC[C@H]1Br

conformer,shape,relative energy (kJ/mol)
1,O1-S2-C4-C5 -174°; O1-S2-C13-C14 84°,0.0
2,O1-S2-C4-C5 -59°; O1-S2-C13-C14 -60°,5.5
3,O1-S2-C4-C5 -70°; O1-S2-C13-C14 89°,7.8
4,O1-S2-C4-C5 179°; O1-S2-C13-C14 80°,15.6
5,O1-S2-C4-C5 62°; O1-S2-C13-C14 -32°,17.2